## Computed enthalpies of homolysis (isolated molecules, 298.15 K, from a machine-learned potential, ±3 kJ/mol)

### O=[N+]([O-])CNS(=O)(=O)c1cccc(C2CC2)c1

bond: radicals formed | enthalpy of homolysis (kJ/mol)
C-N: O=[N+][O-] + [CH2]NS(=O)(=O)c1cccc(C2CC2)c1 | 240.3
N-S: [NH]C[N+](=O)[O-] + O=[S](=O)c1cccc(C2CC2)c1 | 308.0
C-S: O=[N+]([O-])CN[S](=O)=O + [c]1cccc(C2CC2)c1 | 366.4
C-N: [CH2][N+](=O)[O-] + [NH]S(=O)(=O)c1cccc(C2CC2)c1 | 379.1
C-H: O=[N+]([O-])[CH]NS(=O)(=O)c1cccc(C2CC2)c1 + [H] (hydrogen atom) | 380.5
C-H: O=[N+]([O-])CNS(=O)(=O)c1cccc([C]2CC2)c1 + [H] (hydrogen atom) | 408.1
N-H: O=[N+]([O-])C[N]S(=O)(=O)c1cccc(C2CC2)c1 + [H] (hydrogen atom) | 451.5
C-H: O=[N+]([O-])CNS(=O)(=O)c1cccc(C2[CH]C2)c1 + [H] (hydrogen atom) | 452.2
C-H: O=[N+]([O-])CNS(=O)(=O)c1c[c]cc(C2CC2)c1 + [H] (hydrogen atom) | 473.5
C-H: O=[N+]([O-])CNS(=O)(=O)c1cc[c]c(C2CC2)c1 + [H] (hydrogen atom) | 474.9
C-C: O=[N+]([O-])CNS(=O)(=O)c1c[c]ccc1 + [CH]1CC1 | 477.1
C-H: O=[N+]([O-])CNS(=O)(=O)c1[c]c(C2CC2)ccc1 + [H] (hydrogen atom) | 479.9
C-H: O=[N+]([O-])CNS(=O)(=O)c1[c]ccc(C2CC2)c1 + [H] (hydrogen atom) | 480.9

### O=[N+]([O-])CNS(=O)(=O)c1cccc(F)c1

C-N: O=[N+][O-] + [CH2]NS(=O)(=O)c1cccc(F)c1 | 239.1
N-S: [NH]C[N+](=O)[O-] + O=[S](=O)c1cccc(F)c1 | 308.8
C-S: O=[N+]([O-])CN[S](=O)=O + Fc1c[c]ccc1 | 360.5
C-N: [CH2][N+](=O)[O-] + [NH]S(=O)(=O)c1cccc(F)c1 | 379.0
C-H: O=[N+]([O-])[CH]NS(=O)(=O)c1cccc(F)c1 + [H] (hydrogen atom) | 380.0
N-H: O=[N+]([O-])C[N]S(=O)(=O)c1cccc(F)c1 + [H] (hydrogen atom) | 449.4
C-H: O=[N+]([O-])CNS(=O)(=O)c1c[c]cc(F)c1 + [H] (hydrogen atom) | 476.5
C-H: O=[N+]([O-])CNS(=O)(=O)c1[c]ccc(F)c1 + [H] (hydrogen atom) | 483.5
C-H: O=[N+]([O-])CNS(=O)(=O)c1cc[c]c(F)c1 + [H] (hydrogen atom) | 484.5
C-H: O=[N+]([O-])CNS(=O)(=O)c1[c]c(F)ccc1 + [H] (hydrogen atom) | 490.9
C-F: O=[N+]([O-])CNS(=O)(=O)c1c[c]ccc1 + [F] (fluorine atom) | 528.3

### O=[N+]([O-])CNS(=O)(=O)c1cccc([N+](=O)[O-])c1

C-N: O=[N+][O-] + [CH2]NS(=O)(=O)c1cccc([N+](=O)[O-])c1 | 238.0
C-N: O=[N+]([O-])CNS(=O)(=O)c1c[c]ccc1 + O=[N+][O-] | 300.4
N-S: [NH]C[N+](=O)[O-] + O=[N+]([O-])c1cccc([S](=O)=O)c1 | 310.2
C-S: O=[N+]([O-])CN[S](=O)=O + O=[N+]([O-])c1c[c]ccc1 | 356.8
C-N: [CH2][N+](=O)[O-] + [NH]S(=O)(=O)c1cccc([N+](=O)[O-])c1 | 379.2
C-H: O=[N+]([O-])[CH]NS(=O)(=O)c1cccc([N+](=O)[O-])c1 + [H] (hydrogen atom) | 382.8
N-H: O=[N+]([O-])C[N]S(=O)(=O)c1cccc([N+](=O)[O-])c1 + [H] (hydrogen atom) | 450.8
C-H: O=[N+]([O-])CNS(=O)(=O)c1c[c]cc([N+](=O)[O-])c1 + [H] (hydrogen atom) | 478.3
C-H: O=[N+]([O-])CNS(=O)(=O)c1[c]ccc([N+](=O)[O-])c1 + [H] (hydrogen atom) | 482.2
C-H: O=[N+]([O-])CNS(=O)(=O)c1cc[c]c([N+](=O)[O-])c1 + [H] (hydrogen atom) | 486.1
C-H: O=[N+]([O-])CNS(=O)(=O)c1[c]c([N+](=O)[O-])ccc1 + [H] (hydrogen atom) | 491.5

### O=[N+]([O-])c1cccc(S(=O)(=O)NCBr)c1

C-Br: [CH2]NS(=O)(=O)c1cccc([N+](=O)[O-])c1 + [Br] (bromine atom) | 278.9
C-N: O=[N+][O-] + O=S(=O)(NCBr)c1c[c]ccc1 | 301.3
N-S: O=[N+]([O-])c1cccc([S](=O)=O)c1 + [NH]CBr | 315.1
C-S: O=[N+]([O-])c1c[c]ccc1 + O=[S](=O)NCBr | 353.9
C-N: [NH]S(=O)(=O)c1cccc([N+](=O)[O-])c1 + [CH2]Br | 378.1
C-H: O=[N+]([O-])c1cccc(S(=O)(=O)N[CH]Br)c1 + [H] (hydrogen atom) | 405.0
N-H: O=[N+]([O-])c1cccc(S(=O)(=O)[N]CBr)c1 + [H] (hydrogen atom) | 444.5
C-H: O=[N+]([O-])c1c[c]cc(S(=O)(=O)NCBr)c1 + [H] (hydrogen atom) | 477.5
C-H: O=[N+]([O-])c1cc[c]c(S(=O)(=O)NCBr)c1 + [H] (hydrogen atom) | 481.0
C-H: O=[N+]([O-])c1[c]ccc(S(=O)(=O)NCBr)c1 + [H] (hydrogen atom) | 485.6
C-H: O=[N+]([O-])c1[c]c(S(=O)(=O)NCBr)ccc1 + [H] (hydrogen atom) | 489.2

### O=[N+]([O-])c1cccc(S(=O)(=O)NCCl)c1

C-N: O=[N+][O-] + O=S(=O)(NCCl)c1c[c]ccc1 | 301.4
N-S: O=[N+]([O-])c1cccc([S](=O)=O)c1 + [NH]CCl | 313.7
C-Cl: [CH2]NS(=O)(=O)c1cccc([N+](=O)[O-])c1 + [Cl] (chlorine atom) | 336.6
C-S: O=[N+]([O-])c1c[c]ccc1 + O=[S](=O)NCCl | 353.3
C-N: [NH]S(=O)(=O)c1cccc([N+](=O)[O-])c1 + [CH2]Cl | 373.4
C-H: O=[N+]([O-])c1cccc(S(=O)(=O)N[CH]Cl)c1 + [H] (hydrogen atom) | 403.1
N-H: O=[N+]([O-])c1cccc(S(=O)(=O)[N]CCl)c1 + [H] (hydrogen atom) | 442.7
C-H: O=[N+]([O-])c1c[c]cc(S(=O)(=O)NCCl)c1 + [H] (hydrogen atom) | 477.5
C-H: O=[N+]([O-])c1cc[c]c(S(=O)(=O)NCCl)c1 + [H] (hydrogen atom) | 481.1
C-H: O=[N+]([O-])c1[c]ccc(S(=O)(=O)NCCl)c1 + [H] (hydrogen atom) | 485.6
C-H: O=[N+]([O-])c1[c]c(S(=O)(=O)NCCl)ccc1 + [H] (hydrogen atom) | 489.3

### C#CCCOS(=O)(=O)c1ccccc1

C-C: C#C[CH2] + [CH2]OS(=O)(=O)c1ccccc1 | 333.3
O-S: C#CCC[O] + O=[S](=O)c1ccccc1 | 334.7
C-S: C#CCCO[S](=O)=O + [c]1ccccc1 (phenyl radical) | 372.0
C-O: C#CC[CH2] + [O]S(=O)(=O)c1ccccc1 | 374.3
C-H: C#C[CH]COS(=O)(=O)c1ccccc1 + [H] (hydrogen atom) | 380.0
C-H: C#CC[CH]OS(=O)(=O)c1ccccc1 + [H] (hydrogen atom) | 417.0
C-H: C#CCCOS(=O)(=O)c1cc[c]cc1 + [H] (hydrogen atom) | 473.4
C-H: C#CCCOS(=O)(=O)c1c[c]ccc1 + [H] (hydrogen atom) | 474.5
C-H: C#CCCOS(=O)(=O)c1[c]cccc1 + [H] (hydrogen atom) | 480.6
C-C: [C]#C + [CH2]COS(=O)(=O)c1ccccc1 | 525.6
C-H: [C]#CCCOS(=O)(=O)c1ccccc1 + [H] (hydrogen atom) | 558.2